Electron affinities of radicals, calculated (isolated molecules, 298.15 K, machine-learned potential, ±0.02 eV):

| radical | anion | electron affinity (eV) |
| --- | --- | --- |
| [S]c1ccnc(Cl)c1 | [S-]c1ccnc(Cl)c1 | 3.150 |